Geometry and vibrations (computed, isolated molecules, Å, at the energy minimum)

CC(C)[C@@H]1Cc2ccccc2[C@H](C(=O)N[Si](C)(C)C)C1, C17H27NOSi:

Frequencies (harmonic, cm-1): 20, 28, 30, 49, 67, 92, 101, 113, 130, 141, 152, 157, 161, 173, 192, 200, 216, 223, 242, 252, 273, 291, 309, 317, 364, 391, 416, 438, 452, 467, 503, 533, 561, 597, 616, 634, 665, 682, 702, 706, 728, 740, 756, 763, 782, 801, 826, 845, 860, 871, 877, 880, 892, 900, 919, 929, 970, 972, 975, 983, 1001, 1046, 1064, 1069, 1106, 1139, 1147, 1164, 1176, 1185, 1199, 1216, 1228, 1240, 1262, 1279, 1281, 1286, 1288, 1295, 1309, 1322, 1342, 1354, 1360, 1371, 1379, 1406, 1407, 1424, 1449, 1453, 1463, 1464, 1469, 1472, 1478, 1482, 1486, 1493, 1500, 1506, 1512, 1525, 1532, 1626, 1652, 1722, 2982, 2998, 3002, 3014, 3028, 3028, 3029, 3030, 3032, 3050, 3083, 3099, 3104, 3108, 3110, 3110, 3111, 3112, 3123, 3128, 3130, 3130, 3165, 3167, 3189, 3204, 3587
Zero-point energy: 1067 kJ/mol
Entropy at 298.15 K (vibrations below 60 cm^-1 counted as 60): 659.4 J/(mol K)
Rotational constants (GHz): 0.404, 0.203, 0.154

47
C17H27NOSi
C -4.375 -0.121 -1.012
C -3.249 -0.927 -1.653
C -3.664 -1.325 -3.067
C -1.920 -0.157 -1.642
C -0.808 -0.921 -2.355
C 0.543 -0.258 -2.240
C 1.540 -0.578 -3.167
C 2.788 0.024 -3.123
C 3.056 0.979 -2.145
C 2.075 1.304 -1.222
C 0.820 0.684 -1.246
C -0.224 1.081 -0.228
C 0.287 1.151 1.207
O -0.183 1.953 2.000
N 1.220 0.234 1.589
Si 1.839 0.157 3.237
C 0.453 -0.226 4.412
C 3.074 -1.238 3.185
C 2.670 1.760 3.671
C -1.440 0.147 -0.228
H -4.195 0.092 0.039
H -4.504 0.830 -1.533
H -5.317 -0.666 -1.080
H -3.101 -1.842 -1.068
H -4.644 -1.802 -3.054
H -3.732 -0.442 -3.706
H -2.965 -2.021 -3.527
H -2.079 0.794 -2.167
H -0.755 -1.932 -1.932
H -1.035 -1.042 -3.414
H 1.322 -1.306 -3.939
H 3.543 -0.239 -3.850
H 4.019 1.468 -2.107
H 2.279 2.048 -0.462
H -0.571 2.092 -0.453
H 1.594 -0.344 0.852
H -0.296 0.564 4.379
H 0.825 -0.308 5.435
H -0.031 -1.169 4.153
H 3.878 -1.031 2.477
H 2.603 -2.179 2.898
H 3.529 -1.383 4.166
H 3.491 1.973 2.986
H 3.076 1.727 4.684
H 1.953 2.579 3.615
H -1.173 -0.798 0.258
H -2.216 0.613 0.375

O=C(c1ccnnn1)c1ncccn1, C8H5N5O:

Frequencies (harmonic, cm-1): 28, 55, 72, 128, 190, 205, 293, 327, 348, 399, 424, 438, 586, 633, 678, 693, 734, 775, 810, 819, 837, 886, 936, 991, 1004, 1010, 1013, 1014, 1023, 1092, 1093, 1120, 1152, 1208, 1248, 1294, 1307, 1364, 1424, 1461, 1472, 1578, 1612, 1613, 1617, 1769, 3186, 3190, 3202, 3222, 3224
Zero-point energy: 340 kJ/mol
Entropy at 298.15 K (vibrations below 60 cm^-1 counted as 60): 434.0 J/(mol K)
Rotational constants (GHz): 1.698, 0.448, 0.391

19
C8H5N5O
O -1.044 -2.089 -0.673
C -0.526 -1.092 -0.231
C 0.394 -1.174 0.952
C 1.018 -2.361 1.286
C 1.820 -2.294 2.406
N 1.946 -1.173 3.125
N 1.285 -0.085 2.769
N 0.527 -0.067 1.686
C -0.744 0.264 -0.844
N -2.002 0.643 -1.044
C -2.152 1.836 -1.622
C -1.070 2.609 -2.015
C 0.194 2.092 -1.771
N 0.371 0.917 -1.166
H 0.878 -3.257 0.700
H 2.390 -3.138 2.766
H -3.169 2.171 -1.777
H -1.204 3.569 -2.489
H 1.089 2.629 -2.057

CCOc1cc(O)ccn1, C7H9NO2:

Frequencies (harmonic, cm-1): 66, 96, 152, 218, 238, 263, 342, 357, 403, 468, 482, 527, 666, 669, 744, 800, 818, 824, 846, 899, 984, 996, 1013, 1087, 1113, 1145, 1188, 1189, 1222, 1303, 1309, 1349, 1375, 1395, 1426, 1483, 1495, 1507, 1525, 1533, 1646, 1661, 3051, 3060, 3103, 3132, 3139, 3184, 3198, 3228, 3834
Zero-point energy: 405 kJ/mol
Entropy at 298.15 K (vibrations below 60 cm^-1 counted as 60): 394.4 J/(mol K)
Rotational constants (GHz): 3.548, 0.738, 0.616

19
C7H9NO2
C 0.206 -1.957 2.833
C -0.269 -0.787 2.010
O 0.340 -0.916 0.720
C 0.049 0.040 -0.181
C 0.649 -0.105 -1.438
C 0.372 0.853 -2.390
O 0.890 0.822 -3.642
C -0.481 1.915 -2.070
C -1.008 1.946 -0.799
N -0.759 1.028 0.153
H -0.237 -1.913 3.826
H -0.082 -2.897 2.367
H 1.289 -1.940 2.935
H -1.353 -0.782 1.895
H 0.021 0.166 2.450
H 1.300 -0.946 -1.632
H 1.455 0.050 -3.729
H -0.710 2.673 -2.802
H -1.672 2.749 -0.508